Bond lengths and angles of CC#C[C@@H](F)CCN (computed, gas phase, atoms numbered as in the SMILES, hydrogens last):

bond: length (Å)
C1-C2: 1.459
C2#C3: 1.206
C3-C4: 1.460
C4-F5: 1.399
C4-C6: 1.517
C6-C7: 1.520
C7-N8: 1.463

angle: value (degrees)
C1-C2-C3: 179.4
C2-C3-C4: 178.4
C3-C4-F5: 109.2
C3-C4-C6: 112.5
F5-C4-C6: 108.1
C4-C6-C7: 112.1
C6-C7-N8: 110.0